A relaxed molecule: computed positions (Å); atoms in no particular order

atom	x (Å)	y (Å)	z (Å)
N1	-0.754	-1.770	0.480
O2	2.705	0.038	-0.878
C3	-3.407	1.757	-0.980
C4	-2.391	2.638	-1.312
Cl5	-2.756	4.319	-1.519
C6	-1.478	-1.518	-0.765
H7	5.087	0.174	1.380
H8	-0.863	-1.901	-1.580
C9	-1.802	-0.061	-0.993
H10	0.228	0.513	-1.451
C11	-1.481	-1.422	1.679
C12	-1.084	2.197	-1.486
H13	4.927	1.209	-0.054
H14	-1.510	-0.339	1.856
C15	-0.795	0.849	-1.326
H16	-3.890	-0.285	-0.563
C17	3.275	-0.096	0.192
H18	1.072	-1.613	-0.504
H19	-1.014	-1.902	2.538
C20	1.287	-0.869	1.443
H21	-2.502	-1.788	1.593
H22	-2.400	-2.100	-0.741
H23	-4.416	2.120	-0.849
H24	-0.308	2.902	-1.746
C25	-3.101	0.409	-0.821
H26	3.219	-0.600	2.151
C27	0.584	-1.419	0.441
H28	0.849	-0.614	2.395
N29	2.660	-0.548	1.320
H30	5.314	-0.494	-0.245
C31	4.743	0.216	0.349

SMILES: CC(=O)N/C=C/N(C)Cc1ccc(Cl)cc1